Calculated enthalpies of homolysis of N#CCNS(=O)(=O)CC#N (isolated molecules, 298.15 K, ±0.02 eV):

bond: radicals formed; enthalpy of homolysis (eV)
C-C: [CH2]S(=O)(=O)NCC#N + [C]#N; 5.073
C-C: [C]#N + [CH2]NS(=O)(=O)CC#N; 4.822
N-H: N#CC[N]S(=O)(=O)CC#N + hydrogen atom, [H]; 4.562
C-H: N#C[CH]S(=O)(=O)NCC#N + hydrogen atom, [H]; 4.194
C-H: N#C[CH]NS(=O)(=O)CC#N + hydrogen atom, [H]; 3.844
C-N: [CH2]C#N + N#CCS([NH])(=O)=O; 3.450
N-S: N#CC[NH] + N#CC[S](=O)=O; 3.320
C-S: N#CCN[S](=O)=O + [CH2]C#N; 2.744